Distorted molecules, calculated positions (Å), displacements from the relaxed shape (Å), forces (eV/Å, ±0.009) and work on the way back, half of force times distance (eV). Atoms in the order of the SMILES, hydrogens last

# C/C(=C\CC(=O)O)C1CC1

| atom | x (Å) | y (Å) | z (Å) | dx (Å) | dy (Å) | dz (Å) | Fx (eV/Å) | Fy (eV/Å) | Fz (eV/Å) | work (eV) |
| --- | --- | --- | --- | --- | --- | --- | --- | --- | --- | --- |
| C1 | -0.59 | -1.72 | 0.86 | 0.07 | 0.05 | -0.02 | -3.79 | -2.49 | -3.63 | 0.16 |
| C2 | 0.11 | -0.53 | 0.51 | 0.00 | -0.03 | -0.14 | 2.08 | 1.91 | 2.34 | 0.19 |
| C3 | -0.44 | 0.67 | 0.30 | -0.03 | 0.02 | 0.10 | 1.70 | 2.15 | -2.61 | 0.13 |
| C4 | -1.90 | 0.81 | -0.20 | -0.06 | -0.07 | -0.03 | 3.38 | 5.77 | 2.78 | 0.35 |
| C5 | -2.04 | 1.70 | -1.44 | -0.07 | -0.09 | -0.07 | 5.88 | 2.00 | 0.26 | 0.30 |
| O6 | -1.04 | 2.36 | -1.98 | 0.04 | -0.02 | -0.06 | -5.07 | -3.13 | 2.09 | 0.13 |
| O7 | -3.29 | 1.85 | -1.79 | -0.03 | -0.03 | -0.02 | -0.50 | -2.41 | 2.26 | -0.02 |
| C8 | 1.56 | -0.71 | 0.92 | 0.00 | -0.09 | -0.04 | 2.08 | 2.96 | 3.55 | 0.20 |
| C9 | 2.55 | -1.22 | 0.02 | 0.06 | -0.01 | 0.10 | -9.93 | 9.63 | -8.38 | 0.77 |
| C10 | 2.67 | 0.36 | 0.40 | 0.07 | 0.12 | 0.10 | -3.92 | -7.13 | -0.35 | 0.58 |
| H11 | -0.51 | -1.97 | 1.85 | 0.06 | 0.10 | -0.08 | 0.22 | -0.31 | 2.23 | 0.10 |
| H12 | -1.79 | -1.61 | 0.62 | -0.07 | 0.07 | -0.02 | 3.07 | -0.81 | 0.48 | 0.14 |
| H13 | -0.09 | -2.58 | 0.28 | 0.15 | 0.00 | -0.01 | -1.20 | 0.78 | 0.62 | 0.09 |
| H14 | 0.32 | 1.64 | 0.17 | 0.08 | 0.14 | 0.08 | -2.45 | -2.68 | 0.47 | 0.27 |
| H15 | -2.34 | -0.07 | -0.30 | 0.04 | -0.03 | 0.09 | -2.19 | -3.37 | -0.31 | 0.01 |
| H16 | -2.29 | 1.46 | 0.72 | 0.10 | 0.10 | 0.08 | -0.30 | -1.32 | -2.08 | 0.16 |
| H17 | -3.18 | 2.44 | -2.45 | 0.09 | -0.04 | 0.07 | -0.40 | 3.20 | -3.76 | 0.21 |
| H18 | 1.98 | -0.87 | 2.03 | 0.20 | 0.05 | 0.05 | -2.16 | -0.08 | -1.93 | 0.27 |
| H19 | 3.08 | -1.87 | 0.27 | -0.18 | 0.02 | 0.02 | 8.59 | -9.23 | 3.63 | 0.83 |
| H20 | 1.95 | -1.44 | -1.05 | -0.10 | -0.01 | -0.01 | 2.14 | 0.59 | 2.51 | 0.12 |
| H21 | 3.51 | 0.45 | 0.89 | 0.06 | -0.10 | 0.00 | 3.72 | 1.27 | 2.79 | -0.05 |
| H22 | 2.27 | 0.97 | -0.26 | 0.01 | 0.00 | 0.17 | -0.95 | 2.70 | -2.94 | 0.25 |

Sum of the work: 5.21 eV. Energy above the relaxed shape: 5.19 eV

# C/N=C(\CC#N)N(C)C

| atom | x (Å) | y (Å) | z (Å) | dx (Å) | dy (Å) | dz (Å) | Fx (eV/Å) | Fy (eV/Å) | Fz (eV/Å) | work (eV) |
| --- | --- | --- | --- | --- | --- | --- | --- | --- | --- | --- |
| C1 | -0.59 | -2.46 | 0.69 | 0.01 | -0.03 | -0.04 | 0.30 | 2.13 | 3.05 | 0.09 |
| N2 | -0.96 | -1.16 | 0.17 | 0.01 | -0.02 | 0.01 | 1.01 | 1.19 | -0.60 | 0.01 |
| C3 | -0.12 | -0.17 | 0.27 | 0.04 | 0.00 | -0.02 | -2.56 | -0.64 | -0.28 | 0.05 |
| C4 | 1.18 | -0.26 | 1.00 | -0.01 | 0.00 | -0.01 | 0.56 | 1.11 | -0.31 | 0.00 |
| C5 | 2.25 | -0.62 | 0.09 | -0.02 | 0.01 | 0.00 | 0.06 | -0.05 | 0.18 | 0.00 |
| N6 | 3.08 | -0.92 | -0.65 | -0.02 | 0.00 | 0.00 | 0.41 | -0.11 | -0.38 | 0.00 |
| N7 | -0.52 | 1.10 | -0.17 | -0.01 | 0.00 | -0.02 | 1.46 | -1.21 | 1.42 | 0.02 |
| C8 | 0.51 | 1.91 | -0.77 | 0.00 | -0.01 | 0.01 | -0.85 | 0.97 | -0.88 | 0.01 |
| C9 | -1.78 | 1.16 | -0.82 | 0.01 | -0.02 | 0.00 | -1.69 | -0.30 | -1.04 | 0.01 |
| H10 | -0.59 | -2.38 | 1.84 | 0.02 | 0.03 | 0.02 | -0.06 | -0.38 | -1.28 | 0.02 |
| H11 | -1.31 | -3.16 | 0.44 | 0.03 | 0.01 | 0.03 | -1.32 | -1.32 | -0.62 | 0.04 |
| H12 | 0.38 | -2.80 | 0.44 | 0.00 | -0.02 | 0.04 | 1.12 | -0.37 | -0.63 | 0.01 |
| H13 | 1.41 | 0.69 | 1.49 | -0.02 | 0.00 | 0.01 | -0.03 | -0.26 | -0.08 | 0.00 |
| H14 | 1.11 | -1.01 | 1.75 | -0.01 | 0.00 | -0.04 | -0.08 | -0.67 | 0.73 | 0.01 |
| H15 | 1.43 | 1.93 | -0.22 | 0.00 | 0.00 | -0.02 | 0.31 | -0.06 | 0.38 | 0.00 |
| H16 | 0.14 | 2.94 | -0.87 | -0.01 | 0.00 | -0.03 | 0.18 | -0.28 | 0.28 | 0.01 |
| H17 | 0.72 | 1.59 | -1.78 | -0.03 | 0.02 | 0.01 | 0.25 | -0.24 | -0.28 | 0.01 |
| H18 | -1.79 | 0.65 | -1.79 | -0.01 | -0.01 | 0.00 | 0.21 | 0.03 | 0.10 | 0.00 |
| H19 | -2.04 | 2.20 | -1.01 | -0.02 | -0.03 | -0.03 | 0.03 | 0.08 | 0.19 | 0.00 |
| H20 | -2.59 | 0.67 | -0.25 | -0.03 | -0.05 | -0.04 | 0.70 | 0.37 | 0.04 | 0.02 |

Sum of the work: 0.31 eV. Energy above the relaxed shape: 0.32 eV

# O=C/C=C\O

| atom | x (Å) | y (Å) | z (Å) | dx (Å) | dy (Å) | dz (Å) | Fx (eV/Å) | Fy (eV/Å) | Fz (eV/Å) | work (eV) |
| --- | --- | --- | --- | --- | --- | --- | --- | --- | --- | --- |
| O1 | -0.50 | -1.66 | 0.42 | -0.06 | 0.01 | -0.02 | 1.76 | -0.79 | 1.00 | 0.07 |
| C2 | -1.01 | -0.65 | -0.04 | 0.03 | 0.07 | 0.01 | -3.42 | -5.15 | 0.09 | 0.23 |
| C3 | -0.45 | 0.50 | -0.30 | -0.02 | -0.06 | 0.02 | 3.88 | 7.66 | -0.99 | 0.28 |
| C4 | 0.88 | 0.79 | 0.01 | 0.00 | 0.04 | 0.01 | -2.84 | -2.15 | -0.93 | 0.05 |
| O5 | 1.66 | -0.13 | 0.49 | 0.00 | 0.04 | -0.05 | 1.74 | 0.95 | 0.36 | -0.01 |
| H6 | -2.03 | -0.84 | -0.34 | 0.07 | -0.01 | -0.03 | -0.97 | 0.59 | -0.24 | 0.03 |
| H7 | -0.99 | 1.36 | -0.76 | 0.01 | 0.00 | -0.01 | 0.19 | -1.07 | 0.45 | 0.00 |
| H8 | 1.33 | 1.70 | -0.27 | -0.05 | 0.01 | -0.09 | 0.63 | 1.06 | 0.05 | 0.01 |
| H9 | 1.16 | -0.94 | 0.57 | 0.06 | 0.03 | -0.07 | -0.97 | -1.10 | 0.22 | 0.05 |

Sum of the work: 0.71 eV. Energy above the relaxed shape: 0.67 eV

# C[S@@](=O)/C=C/C(=O)CCCl

| atom | x (Å) | y (Å) | z (Å) | dx (Å) | dy (Å) | dz (Å) | Fx (eV/Å) | Fy (eV/Å) | Fz (eV/Å) | work (eV) |
| --- | --- | --- | --- | --- | --- | --- | --- | --- | --- | --- |
| C1 | 2.72 | -2.65 | 0.11 | 0.03 | 0.02 | 0.00 | -1.73 | -1.39 | 0.70 | 0.04 |
| S2 | 2.07 | -1.69 | 1.50 | -0.01 | 0.00 | 0.01 | 0.39 | -0.17 | -0.25 | 0.00 |
| O3 | 2.90 | -0.48 | 1.57 | 0.01 | -0.02 | 0.01 | 0.10 | 0.45 | 0.20 | 0.00 |
| C4 | 0.54 | -1.26 | 0.74 | 0.00 | 0.01 | 0.02 | -0.51 | 0.56 | -0.27 | 0.00 |
| C5 | 0.21 | 0.03 | 0.51 | -0.03 | 0.02 | 0.00 | 2.08 | -1.67 | 1.04 | 0.05 |
| C6 | -1.06 | 0.37 | -0.06 | 0.01 | -0.02 | 0.03 | -1.53 | 0.31 | -1.19 | 0.03 |
| O7 | -1.89 | -0.48 | -0.38 | 0.02 | -0.04 | 0.00 | 0.54 | 0.69 | 0.35 | 0.01 |
| C8 | -1.26 | 1.85 | -0.30 | 0.04 | -0.02 | 0.00 | -1.48 | 0.12 | -0.22 | 0.03 |
| C9 | -2.64 | 2.13 | -0.92 | 0.01 | -0.01 | -0.02 | 0.67 | 1.50 | 2.95 | 0.03 |
| Cl10 | -2.90 | 3.90 | -1.13 | -0.03 | 0.00 | 0.01 | 0.28 | 0.08 | -0.03 | 0.00 |
| H11 | 3.67 | -3.04 | 0.40 | 0.00 | 0.00 | -0.01 | 0.43 | -0.09 | 0.12 | 0.00 |
| H12 | 2.74 | -2.06 | -0.77 | -0.03 | -0.04 | -0.01 | 0.19 | 0.78 | -0.77 | 0.01 |
| H13 | 1.99 | -3.48 | -0.04 | -0.03 | 0.02 | 0.03 | 0.73 | 0.50 | 0.09 | 0.00 |
| H14 | -0.16 | -2.06 | 0.53 | 0.00 | 0.02 | 0.03 | 0.04 | 0.02 | 0.00 | 0.00 |
| H15 | 0.98 | 0.77 | 0.76 | 0.02 | -0.01 | 0.00 | -0.34 | 0.16 | -0.10 | 0.00 |
| H16 | -0.52 | 2.25 | -0.96 | -0.02 | 0.00 | -0.02 | 0.65 | -0.03 | -0.27 | 0.00 |
| H17 | -1.15 | 2.38 | 0.65 | 0.03 | 0.00 | 0.00 | -0.03 | 0.05 | 0.14 | 0.00 |
| H18 | -2.73 | 1.74 | -1.85 | 0.03 | 0.07 | 0.02 | -0.36 | -1.34 | -2.41 | 0.08 |
| H19 | -3.44 | 1.86 | -0.25 | 0.01 | 0.06 | 0.01 | -0.11 | -0.52 | -0.08 | 0.02 |

Sum of the work: 0.32 eV. Energy above the relaxed shape: 0.30 eV